## Electron affinities of radicals, computed (isolated molecules, 298.15 K, from a machine-learned potential, ±1.8 kJ/mol)

radical: anion, electron affinity (kJ/mol)
O=C1[CH]CC1Cl: O=C1[CH-]CC1Cl, 222
O=C1CC[C]1Cl: O=C1CC[C-]1Cl, 198
O=C1[CH]CC1F: O=C1[CH-]CC1F, 211
O=C1CC[C]1F: O=C1CC[C-]1F, 175
O=C1[CH]CC1O: O=C1[CH-]CC1O, 202
O=C1CC[C]1O: O=C1CC[C-]1O, 132